Electron affinities of radicals, calculated (gas phase, 298.15 K, ±2 kJ/mol)

radical	anion	electron affinity (kJ/mol)
CC(C)([O])CC(F)(F)F	CC(C)([O-])CC(F)(F)F	233
N#C[CH]C1C=CCOO1	N#C[CH-]C1C=CCOO1	204
CC1=NC(C#N)=C[N]1	Cc1nc(C#N)c[n-]1	325
N#C[CH]C(O)C(O)CF	N#C[CH-]C(O)C(O)CF	215
N#CCC([O])C(O)CF	N#CCC([O-])C(O)CF	322
N#CCC(O)C([O])CF	N#CCC(O)C([O-])CF	315
[NH]C1COC([N+](=O)[O-])C1	[NH-]C1COC([N+](=O)[O-])C1	154
CCC[N]C(=O)CCN	CCC[N-]C(=O)CCN	268
CCCNC(=O)[CH]CN	CCCNC(=O)[CH-]CN	146
CCC1CN([O])CCO1	CCC1CN([O-])CCO1	72
[NH]N1CCOCC1	[NH-]N1CCOCC1	30